**Calculated isomers (gas phase, 298.15 K)**

C12H14N4O (±0.7 kcal/mol):

isomer                                ΔH relative to the lowest isomer listed (kcal/mol)
CCn1ncnc1Nc1ccccc1C(C)=O              0.0
CN(C)c1cc2c(cc1C#N)N[C@@H](C(N)=O)C2  2.2
O=C(N[C@@H]1CCNC1)n1cc2ccncc2c1       9.5
CC(=O)n1ncc(CCCc2cccnc2)n1            19.8
N[C@@H](CO)c1ccc(Cc2cnnnc2)cc1        51.5
CC(C)(C)c1cccc2nnc(/C=N/O)nc12        58.8

C7H15N4OPS (±0.6 kcal/mol):

isomer                      ΔH relative to the lowest isomer listed (kcal/mol)
COC[P@@](C)c1nc(SC)n(CN)n1  0.0
CCOCN(CP(C)C)c1nnns1        17.5

C20H32N2O (±0.3 kcal/mol):

isomer                                           ΔH relative to the lowest isomer listed (kcal/mol)
O=C(c1cnc[nH]1)[C@@H]1CCC[C@H](CCCC2CCCCC2)CC1   0.0
O=C(c1cnc[nH]1)[C@@H]1CCC[C@@H](CCCC2CCCCC2)CC1  0.1

C14H18N2 (±0.3 kcal/mol):

isomer                                 ΔH relative to the lowest isomer listed (kcal/mol)
CN(C)[C@@H]1CC[C@@H](c2ccc(C#N)cc2)C1  0.0
CN(C)[C@@H]1CC[C@H](c2ccc(C#N)cc2)C1   0.3

C15H16N2 (±0.7 kcal/mol):

isomer                        ΔH relative to the lowest isomer listed (kcal/mol)
CCc1cc2c(C)c(N)cc(C)c2cc1C#N  0.0
CC(C)c1cc(/C=C/c2ccccc2)ncn1  18.4

C12H15BrN4O4S2 (±0.3 kcal/mol):

isomer                                                          ΔH relative to the lowest isomer listed (kcal/mol)
CC(=O)Nc1nscc1[C@@H](C)[C@@H]1S[C@H](C(N)=O)N[C@]1(Br)C(=O)O    0.0
CC(=O)Nc1nscc1[C@@H](C)[C@H]1S[C@@H](C(N)=O)N[C@]1(Br)C(=O)O    2.6
CC(=O)Nc1nscc1[C@@H](C)[C@@H]1S[C@H](C(N)=O)N[C@@]1(Br)C(=O)O   3.3
CC(=O)Nc1nscc1[C@@H](C)[C@@H]1S[C@@H](C(N)=O)N[C@@]1(Br)C(=O)O  4.5